Calculated acidities of C=CC(C)=NO (isolated molecules, 298.15 K, ±0.4 kcal/mol)

ion formed	atom	deprotonation enthalpy (kcal/mol)
C=CC(C)=N[O-]	O	355.9